Computed interaction energies (gas phase, molecules kept rigid in the shapes that they have in contact, zero with the same shapes far apart, from a machine-learned potential, ±0.1 kcal/mol)

**CC1CCC1 and hydrogen chloride, Cl, C···Cl**

distance (Å)  energy (kcal/mol)
3.32          -0.6
3.52          -1.8
3.72          -2.0
3.92          -1.9
4.12          -1.6
4.42          -1.2
4.72          -0.9
5.22          -0.5
5.72          -0.3
6.72          -0.1
7.72          -0.1
9.72          0.0

**CO/C=C/C=O and dimethyl sulfide, CSC, H···S**

distance (Å)  energy (kcal/mol)
2.25          -3.7
2.45          -5.8
2.65          -6.3
2.85          -6.0
3.05          -5.3
3.35          -4.3
3.65          -3.3
4.15          -2.2
4.65          -1.4
5.65          -0.7
6.65          -0.4
8.65          -0.2

**C#CCC=O and benzene, c1ccccc1, C···C**

distance (Å)  energy (kcal/mol)
2.92          -2.3
3.12          -4.3
3.32          -4.7
3.52          -4.5
3.72          -3.9
4.02          -3.0
4.32          -2.3
4.82          -1.4
5.32          -0.9
6.32          -0.4
7.32          -0.2
9.32          -0.1